**Bonds broken and formed, calculated (isolated molecules, 298.15 K, bond dissociation enthalpies in kJ/mol, from a machine-learned potential, ±2 kJ/mol)**

C=CCNC(=O)CF + chlorine (ClCl) → C=CCNCl + O=C(Cl)CF: ΔH 62 kJ/mol
  broken: N-C in C=CCNC(=O)CF 421, Cl-Cl in chlorine (ClCl) 242
  formed: N-Cl in C=CCNCl 251, C-Cl in O=C(Cl)CF 350